Conformers (computed, gas phase, atoms numbered as in the SMILES, hydrogens last, ±0.1 kcal/mol)

**OC[C@H]1COC[C@H](B(O)O)C1**

conformer: shape | energy above the lowest (kcal/mol)
1: H12-O1-C2-C3 83°; O1-C2-C3-C4 -65°; C6-C7-B8-O9 156°; C7-B8-O9-H21 178°; C7-B8-O10-H22 -2°; C2 on C3 equatorial; B8 on C7 axial; hydrogen bond O10-H···O5 1.97 Å | 0.00
2: H12-O1-C2-C3 -56°; O1-C2-C3-C4 179°; C6-C7-B8-O9 46°; C7-B8-O9-H21 179°; C7-B8-O10-H22 -177°; C2 on C3 equatorial; B8 on C7 axial | 5.03
3: H12-O1-C2-C3 59°; O1-C2-C3-C4 172°; C6-C7-B8-O9 -140°; C7-B8-O9-H21 -178°; C7-B8-O10-H22 179°; C2 on C3 equatorial; B8 on C7 axial | 5.15
4: H12-O1-C2-C3 -64°; O1-C2-C3-C4 179°; C6-C7-B8-O9 -67°; C7-B8-O9-H21 179°; C7-B8-O10-H22 -180°; C2 on C3 axial; B8 on C7 equatorial | 5.96

**CP(C)[C@H](CCn1cnc(C(C)(C)C)n1)c1nnn[nH]1**

1: C1-P2-C4-C5 170°; P2-C4-C5-C6 170°; C4-C5-C6-N7 -60°; C5-C6-N7-C8 -97°; N9-C10-C11-C12 177°; hydrogen bond N20-H···N15 2.07 Å | 0.00
2: C1-P2-C4-C5 -178°; P2-C4-C5-C6 178°; C4-C5-C6-N7 -58°; C5-C6-N7-C8 -91°; N9-C10-C11-C12 3°; hydrogen bond N20-H···N15 2.02 Å | 1.59
3: C1-P2-C4-C5 -65°; P2-C4-C5-C6 -42°; C4-C5-C6-N7 -61°; C5-C6-N7-C8 119°; N9-C10-C11-C12 -39° | 3.52
4: C1-P2-C4-C5 -76°; P2-C4-C5-C6 176°; C4-C5-C6-N7 72°; C5-C6-N7-C8 -122°; N9-C10-C11-C12 150° | 3.57
5: C1-P2-C4-C5 -57°; P2-C4-C5-C6 -77°; C4-C5-C6-N7 60°; C5-C6-N7-C8 -124°; N9-C10-C11-C12 -54° | 4.06

**O=C(Nc1c[nH]nn1)[C@H]1CCCC[C@]1(F)N[C@H]1COc2snnc21**

1: O1-C2-N3-C4 -1°; C2-N3-C4-C5 -1°; O1-C2-C9-C10 -134°; C13-C14-N16-C17 65°; C14-N16-C17-C18 79°; C2 on C9 equatorial; F15 on C14 axial; N16 on C14 equatorial; hydrogen bond N16-H···O1 1.96 Å | 0.00
2: O1-C2-N3-C4 -6°; C2-N3-C4-C5 8°; O1-C2-C9-C10 11°; C13-C14-N16-C17 73°; C14-N16-C17-C18 93°; C2 on C9 equatorial; F15 on C14 axial; N16 on C14 equatorial; hydrogen bond N3-H···N16 1.93 Å | 0.52
3: O1-C2-N3-C4 -7°; C2-N3-C4-C5 6°; O1-C2-C9-C10 -13°; C13-C14-N16-C17 98°; C14-N16-C17-C18 78°; C2 on C9 equatorial; F15 on C14 axial; N16 on C14 equatorial; hydrogen bond N3-H···N16 2.15 Å | 1.20
4: O1-C2-N3-C4 160°; C2-N3-C4-C5 109°; O1-C2-C9-C10 -38°; C13-C14-N16-C17 54°; C14-N16-C17-C18 70°; C2 on C9 equatorial; F15 on C14 axial; N16 on C14 equatorial | 2.65
5: O1-C2-N3-C4 3°; C2-N3-C4-C5 -2°; O1-C2-C9-C10 166°; C13-C14-N16-C17 73°; C14-N16-C17-C18 80°; hydrogen bond N16-H···O1 2.14 Å | 3.09

**O=C(Nc1c[nH]nn1)[C@H]1CCCC[C@]1(F)N[C@@H]1COc2snnc21**

1: O1-C2-N3-C4 4°; C2-N3-C4-C5 -5°; O1-C2-C9-C10 124°; C13-C14-N16-C17 -71°; C14-N16-C17-C18 -150°; C2 on C9 equatorial; F15 on C14 axial; N16 on C14 equatorial | 0.00
2: O1-C2-N3-C4 3°; C2-N3-C4-C5 -7°; O1-C2-C9-C10 113°; C13-C14-N16-C17 31°; C14-N16-C17-C18 171°; C2 on C9 equatorial; F15 on C14 axial; N16 on C14 equatorial | 1.24
3: O1-C2-N3-C4 2°; C2-N3-C4-C5 1°; O1-C2-C9-C10 148°; C13-C14-N16-C17 24°; C14-N16-C17-C18 176°; C2 on C9 equatorial; F15 on C14 axial; N16 on C14 equatorial; hydrogen bond N16-H···O1 2.13 Å | 1.37
4: O1-C2-N3-C4 -2°; C2-N3-C4-C5 1°; O1-C2-C9-C10 -46°; C13-C14-N16-C17 159°; C14-N16-C17-C18 -157°; hydrogen bond N3-H···N23 2.08 Å | 3.66
5: O1-C2-N3-C4 1°; C2-N3-C4-C5 1°; O1-C2-C9-C10 -118°; C13-C14-N16-C17 -93°; C14-N16-C17-C18 171°; C2 on C9 equatorial; F15 on C14 axial; N16 on C14 equatorial | 3.70

**O=C(Nc1c[nH]nn1)[C@H]1CCCC[C@@]1(F)N[C@@H]1COc2snnc21**

1: O1-C2-N3-C4 0°; C2-N3-C4-C5 0°; O1-C2-C9-C10 -60°; C13-C14-N16-C17 -66°; C14-N16-C17-C18 -82°; C2 on C9 equatorial; F15 on C14 equatorial; N16 on C14 axial; hydrogen bond N16-H···O1 2.02 Å | 0.00
2: O1-C2-N3-C4 -4°; C2-N3-C4-C5 6°; O1-C2-C9-C10 -51°; C13-C14-N16-C17 -149°; C14-N16-C17-C18 68°; C2 on C9 axial; F15 on C14 axial; N16 on C14 equatorial; hydrogen bond N3-H···N23 2.06 Å | 1.87
3: O1-C2-N3-C4 1°; C2-N3-C4-C5 -3°; O1-C2-C9-C10 -113°; C13-C14-N16-C17 -65°; C14-N16-C17-C18 -93°; C2 on C9 axial; F15 on C14 axial; N16 on C14 equatorial; hydrogen bond N16-H···O1 2.19 Å | 4.45
4: O1-C2-N3-C4 3°; C2-N3-C4-C5 -2°; O1-C2-C9-C10 -107°; C13-C14-N16-C17 162°; C14-N16-C17-C18 168°; C2 on C9 axial; F15 on C14 axial; N16 on C14 equatorial | 5.07
5: O1-C2-N3-C4 -179°; C2-N3-C4-C5 -27°; O1-C2-C9-C10 -88°; C13-C14-N16-C17 -64°; C14-N16-C17-C18 -82°; C2 on C9 equatorial; F15 on C14 equatorial; N16 on C14 axial; hydrogen bond N16-H···O1 1.95 Å | 6.22

**COCc1ccc(OC)o1**

1: C1-O2-C3-C4 -65°; O2-C3-C4-C5 111°; C6-C7-O8-C9 -1° | 0.00
2: C1-O2-C3-C4 -64°; O2-C3-C4-C5 -86°; C6-C7-O8-C9 0° | 0.31
3: C1-O2-C3-C4 -66°; O2-C3-C4-C5 109°; C6-C7-O8-C9 -178° | 1.04
4: C1-O2-C3-C4 179°; O2-C3-C4-C5 -1°; C6-C7-O8-C9 0° | 1.47
5: C1-O2-C3-C4 -63°; O2-C3-C4-C5 -86°; C6-C7-O8-C9 -174° | 1.78